**Computed reaction enthalpies from bond strengths (isolated molecules, 298.15 K, bond dissociation enthalpies in kJ/mol, ±2 kJ/mol)**

CS(=O)(=O)N1CCOC(Br)C1 + hydrogen bromide, Br -> bromine, BrBr + CS(=O)(=O)N1CCOCC1
Broken: Br-C in CS(=O)(=O)N1CCOC(Br)C1 284.5, Br-H in hydrogen bromide, Br 364.7
Formed: Br-Br in bromine, BrBr 192.5, C-H in CS(=O)(=O)N1CCOCC1 409.5
ΔH = 649.2 - 602.0 = 47.2 kJ/mol